**Bond dissociation enthalpy by substituent (calculated, gas phase, 298.15 K, from a machine-learned potential, ±0.02 eV)**

| substituent | molecule | product | bond dissociation enthalpy (eV) |
| --- | --- | --- | --- |
| 2-furyl | COC(O)(Cc1ccco1)[Si](C)(C)C | COC(O)([CH]c1ccco1)[Si](C)(C)C + [H] | 3.679 |
| 4-fluorophenyl | COC(O)(Cc1ccc(F)cc1)[Si](C)(C)C | COC(O)([CH]c1ccc(F)cc1)[Si](C)(C)C + [H] | 3.796 |
| propynyl | CC#CCC(O)(OC)[Si](C)(C)C | CC#C[CH]C(O)(OC)[Si](C)(C)C + [H] | 3.801 |
| methylsulfonyl | COC(O)(CS(C)(=O)=O)[Si](C)(C)C | COC(O)([CH]S(C)(=O)=O)[Si](C)(C)C + [H] | 4.184 |
| trifluoromethoxy | COC(O)(COC(F)(F)F)[Si](C)(C)C | COC(O)([CH]OC(F)(F)F)[Si](C)(C)C + [H] | 4.267 |
| H | COC(C)(O)[Si](C)(C)C | [CH2]C(O)(OC)[Si](C)(C)C + [H] | 4.354 |

| substituent | molecule | product | bond dissociation enthalpy (eV) |
| --- | --- | --- | --- |
| dimethylamino | CN(C)c1ccc(N)o1 | CN(C)c1[c]cc(N)o1 + [H] | 4.994 |
| amino | Nc1ccc(N)o1 | Nc1[c]cc(N)o1 + [H] | 5.073 |
| hydroxy | Nc1ccc(O)o1 | Nc1c[c]c(O)o1 + [H] | 5.121 |
| methoxy | COc1ccc(N)o1 | COc1[c]cc(N)o1 + [H] | 5.133 |
| isopropyl | CC(C)c1ccc(N)o1 | CC(C)c1[c]cc(N)o1 + [H] | 5.159 |
| tert-butyl | CC(C)(C)c1ccc(N)o1 | CC(C)(C)c1[c]cc(N)o1 + [H] | 5.170 |
| phenyl | Nc1ccc(-c2ccccc2)o1 | Nc1c[c]c(-c2ccccc2)o1 + [H] | 5.171 |
| cyclopropyl | Nc1ccc(C2CC2)o1 | Nc1c[c]c(C2CC2)o1 + [H] | 5.174 |
| ethyl | CCc1ccc(N)o1 | CCc1[c]cc(N)o1 + [H] | 5.177 |
| methyl | Cc1ccc(N)o1 | Cc1[c]cc(N)o1 + [H] | 5.177 |
| aminomethyl | NCc1ccc(N)o1 | NCc1[c]cc(N)o1 + [H] | 5.178 |
| H | Nc1ccco1 | Nc1c[c]co1 + [H] | 5.181 |
| vinyl | C=Cc1ccc(N)o1 | C=Cc1[c]cc(N)o1 + [H] | 5.184 |
| benzyl | Nc1ccc(Cc2ccccc2)o1 | Nc1c[c]c(Cc2ccccc2)o1 + [H] | 5.186 |
| hydroxymethyl | Nc1ccc(CO)o1 | Nc1c[c]c(CO)o1 + [H] | 5.187 |
| acetyl | CC(=O)c1ccc(N)o1 | CC(=O)c1[c]cc(N)o1 + [H] | 5.191 |
| methylthio | CSc1ccc(N)o1 | CSc1[c]cc(N)o1 + [H] | 5.191 |
| formyl | Nc1ccc(C=O)o1 | Nc1c[c]c(C=O)o1 + [H] | 5.194 |
| mercapto | Nc1ccc(S)o1 | Nc1c[c]c(S)o1 + [H] | 5.197 |
| ethynyl | C#Cc1ccc(N)o1 | C#Cc1[c]cc(N)o1 + [H] | 5.205 |
| acetamido | CC(=O)Nc1ccc(N)o1 | CC(=O)Nc1[c]cc(N)o1 + [H] | 5.205 |
| methoxycarbonyl | COC(=O)c1ccc(N)o1 | COC(=O)c1[c]cc(N)o1 + [H] | 5.214 |
| carboxy | Nc1ccc(C(=O)O)o1 | Nc1c[c]c(C(=O)O)o1 + [H] | 5.220 |
| cyano | N#Cc1ccc(N)o1 | N#Cc1[c]cc(N)o1 + [H] | 5.226 |
| bromo | Nc1ccc(Br)o1 | Nc1c[c]c(Br)o1 + [H] | 5.233 |
| trifluoromethyl | Nc1ccc(C(F)(F)F)o1 | Nc1c[c]c(C(F)(F)F)o1 + [H] | 5.234 |
| chloro | Nc1ccc(Cl)o1 | Nc1c[c]c(Cl)o1 + [H] | 5.239 |
| acetoxy | CC(=O)Oc1ccc(N)o1 | CC(=O)Oc1[c]cc(N)o1 + [H] | 5.241 |
| carbamoyl | NC(=O)c1ccc(N)o1 | NC(=O)c1[c]cc(N)o1 + [H] | 5.242 |
| methylsulfonyl | CS(=O)(=O)c1ccc(N)o1 | CS(=O)(=O)c1[c]cc(N)o1 + [H] | 5.258 |
| fluoro | Nc1ccc(F)o1 | Nc1c[c]c(F)o1 + [H] | 5.272 |
| nitro | Nc1ccc([N+](=O)[O-])o1 | Nc1c[c]c([N+](=O)[O-])o1 + [H] | 5.278 |

| substituent | molecule | product | bond dissociation enthalpy (eV) |
| --- | --- | --- | --- |
| methoxycarbonyl | COC(=O)c1cccnc1N | COC(=O)c1cc[c]nc1N + [H] | 4.632 |
| formyl | Nc1ncccc1C=O | Nc1n[c]ccc1C=O + [H] | 4.636 |
| H | Nc1ccccn1 | Nc1ccc[c]n1 + [H] | 4.659 |
| 4-aminophenyl | Nc1ccc(-c2cccnc2N)cc1 | Nc1ccc(-c2cc[c]nc2N)cc1 + [H] | 4.663 |
| methylsulfonyl | CS(=O)(=O)c1cccnc1N | CS(=O)(=O)c1cc[c]nc1N + [H] | 4.664 |
| phenyl | Nc1ncccc1-c1ccccc1 | Nc1n[c]ccc1-c1ccccc1 + [H] | 4.664 |
| ethynyl | C#Cc1cccnc1N | C#Cc1cc[c]nc1N + [H] | 4.666 |
| 4-fluorophenyl | Nc1ncccc1-c1ccc(F)cc1 | Nc1n[c]ccc1-c1ccc(F)cc1 + [H] | 4.668 |
| trifluoromethyl | Nc1ncccc1C(F)(F)F | Nc1n[c]ccc1C(F)(F)F + [H] | 4.669 |
| mercapto | Nc1ncccc1S | Nc1n[c]ccc1S + [H] | 4.670 |
| acetamido | CC(=O)Nc1cccnc1N | CC(=O)Nc1cc[c]nc1N + [H] | 4.671 |
| 2-furyl | Nc1ncccc1-c1ccco1 | Nc1n[c]ccc1-c1ccco1 + [H] | 4.675 |
| dimethylamino | CN(C)c1cccnc1N | CN(C)c1cc[c]nc1N + [H] | 4.689 |
| acetoxy | CC(=O)Oc1cccnc1N | CC(=O)Oc1cc[c]nc1N + [H] | 4.691 |
| hydroxy | Nc1ncccc1O | Nc1n[c]ccc1O + [H] | 4.713 |
| fluoro | Nc1ncccc1F | Nc1n[c]ccc1F + [H] | 4.714 |
| methoxy | COc1cccnc1N | COc1cc[c]nc1N + [H] | 4.718 |